Conformers, computed (isolated molecules, atoms numbered as in the SMILES, hydrogens last, from a machine-learned potential, ±0.4 kJ/mol)

CC(C)OS(=O)(=O)O:

conformer	shape	energy above the lowest (kJ/mol)
1	C1-C2-O4-S5 -141°; C2-O4-S5-O6 -175°; O4-S5-O8-H16 84°	0.00
2	C1-C2-O4-S5 -99°; C2-O4-S5-O6 63°; O4-S5-O8-H16 88°	5.87
3	C1-C2-O4-S5 50°; C2-O4-S5-O6 29°; O4-S5-O8-H16 -86°	9.59
4	C1-C2-O4-S5 -83°; C2-O4-S5-O6 50°; O4-S5-O8-H16 93°	13.68

CC(C)P(=O)(O)O:

conformer	shape	energy above the lowest (kJ/mol)
1	C1-C2-P4-O5 60°; C2-P4-O6-H15 148°; C2-P4-O7-H16 -132°	0.00
2	C1-C2-P4-O5 179°; C2-P4-O6-H15 149°; C2-P4-O7-H16 -132°	0.28
3	C1-C2-P4-O5 179°; C2-P4-O6-H15 145°; C2-P4-O7-H16 -136°	0.32

CC(C)P(C)(C)=O:

conformer	shape	energy above the lowest (kJ/mol)
1	C1-C2-P4-C5 -174°	0.00
2	C1-C2-P4-C5 -59°	1.39

C[C@@H](C=O)CC(C)(C)C:

conformer	shape	energy above the lowest (kJ/mol)
1	C1-C2-C3-O4 -106°; C1-C2-C5-C6 162°; C2-C5-C6-C7 -65°	0.00
2	C1-C2-C3-O4 0°; C1-C2-C5-C6 100°; C2-C5-C6-C7 67°	2.39
3	C1-C2-C3-O4 -116°; C1-C2-C5-C6 101°; C2-C5-C6-C7 -176°	6.57
4	C1-C2-C3-O4 -5°; C1-C2-C5-C6 -56°; C2-C5-C6-C7 -48°	8.50
5	C1-C2-C3-O4 -127°; C1-C2-C5-C6 64°; C2-C5-C6-C7 162°	9.69

C[C@@H](C=[N+]=[N-])CC1CC1:

conformer	shape	energy above the lowest (kJ/mol)
1	C1-C2-C3-N4 -144°; C1-C2-C6-C7 177°; C2-C6-C7-C8 -79°	0.00
2	C1-C2-C3-N4 34°; C1-C2-C6-C7 176°; C2-C6-C7-C8 -152°	1.83
3	C1-C2-C3-N4 74°; C1-C2-C6-C7 173°; C2-C6-C7-C8 162°	2.17
4	C1-C2-C3-N4 12°; C1-C2-C6-C7 63°; C2-C6-C7-C8 78°	2.60
5	C1-C2-C3-N4 18°; C1-C2-C6-C7 -61°; C2-C6-C7-C8 162°	2.89